# Geometry, calculated (gas phase, Å, at the energy minimum)

## C=C(/C=C/Cl)N(C)C, C6H10ClN

18
C=C(/C=C/Cl)N(C)C
H 0.918 -2.218 0.314
C -1.642 0.374 -1.119
N -0.410 -0.152 -0.568
H -1.574 1.443 -1.363
H -2.455 0.228 -0.411
C 0.666 -0.067 -1.550
H 0.807 0.965 -1.896
H -1.480 1.923 0.857
Cl 2.521 -2.511 2.048
H 0.417 -0.689 -2.409
H -0.429 1.603 2.341
C 0.963 -0.414 1.442
C -0.072 0.329 0.711
C 1.334 -1.657 1.135
H 1.401 0.077 2.301
H -1.871 -0.168 -2.035
C -0.695 1.352 1.325
H 1.600 -0.417 -1.124

Rotational constants (GHz): 3.495, 0.816, 0.708

## C=C(/C=C\Cl)N(C)C, C6H10ClN

18
C=C(/C=C\Cl)N(C)C
C 0.594 -0.776 2.549
Cl 1.816 0.374 2.940
H 0.161 -1.709 -2.148
H -0.882 0.251 -2.825
H -0.894 -1.555 1.375
C 0.512 -1.211 -1.246
N -0.461 -0.202 -0.851
H 0.201 1.423 -2.051
H -0.397 2.391 -0.005
H -0.289 1.929 1.781
C -0.212 -0.720 1.488
C -0.290 0.316 0.442
H -1.528 1.401 -1.648
H 0.625 -1.954 -0.462
H 0.542 -1.587 3.258
C -0.673 0.776 -1.895
C -0.320 1.623 0.748
H 1.497 -0.771 -1.449

Rotational constants (GHz): 3.391, 0.921, 0.831

## Cc1nc(C(C)(C)C)c(C)o1, C9H15NO

26
Cc1nc(C(C)(C)C)c(C)o1
C -0.065 -1.013 -0.952
H -1.032 -2.899 -1.142
H -0.130 -2.680 0.357
H 0.165 1.845 2.760
H -1.353 -1.371 1.705
H 1.308 -0.337 2.960
H 0.729 -2.979 -1.155
H -2.112 0.214 1.556
C -0.000 0.109 -0.192
C -0.127 -2.473 -0.709
C -0.023 0.726 -2.238
H 1.236 -1.532 1.664
H 1.042 2.190 1.259
H -0.885 1.170 -4.129
H 2.182 -0.059 1.449
C -1.235 -0.312 1.932
C 0.141 1.743 1.675
H -0.711 2.300 1.288
N 0.025 1.218 -1.046
C -0.017 1.446 -3.532
O -0.080 -0.625 -2.273
H -0.037 2.513 -3.339
C 1.266 -0.464 1.877
C 0.042 0.263 1.310
H -1.206 -0.199 3.017
H 0.877 1.203 -4.104

Rotational constants (GHz): 1.724, 0.851, 0.656

## COC(=O)[C@]1([N+](=O)[O-])CCCCCC[C@H]1B(O)O, C10H18BNO6

36
COC(=O)[C@]1([N+](=O)[O-])CCCCCC[C@H]1B(O)O
C -2.422 2.127 2.822
C -1.285 0.825 1.275
O -1.258 2.675 -1.221
N -0.350 2.189 -0.575
H 2.409 0.539 -1.328
H -0.247 -1.897 -2.694
H 1.742 1.932 2.904
H -1.754 1.811 3.618
C 1.567 -0.138 -1.162
H 2.859 -1.767 -0.584
C -1.411 0.007 -1.062
H -2.691 3.171 2.929
C -1.448 -1.521 -0.927
H 0.895 0.070 -1.995
H 1.314 -3.583 -1.364
O 1.129 1.446 2.348
H -1.103 0.280 -2.071
H -0.872 -3.315 -1.900
C -0.524 0.761 -0.049
B 1.733 1.011 1.204
H -2.429 -1.822 -1.300
H 2.440 -1.733 -2.284
H -1.432 -1.804 0.126
H 0.658 -0.778 0.686
H 0.765 -2.732 0.048
C 2.036 -1.583 -1.280
H -2.422 0.400 -0.954
C 0.866 0.165 0.172
C 0.937 -2.617 -1.024
H -3.307 1.497 2.817
H 3.446 0.892 0.265
C -0.409 -2.345 -1.709
O 3.078 1.204 1.091
O 0.704 2.757 -0.319
O -1.745 2.036 1.561
O -1.472 -0.160 1.941

Rotational constants (GHz): 0.553, 0.389, 0.325

## C[C@H](c1cc2ccccc2[nH]1)[C@]12CCNC[C@@H]1C2, C16H20N2

38
C[C@H](c1cc2ccccc2[nH]1)[C@]12CCNC[C@@H]1C2
C 2.007 0.611 -0.391
C -1.761 0.653 0.742
H -0.829 1.888 -1.439
H 0.502 -1.677 -3.319
H 0.020 2.212 -3.019
H 2.009 1.277 -2.383
H 1.465 0.700 0.548
C -0.701 -0.700 -1.240
H -2.514 0.175 -2.044
N -0.191 -0.881 1.174
C -0.560 0.115 4.721
C 1.276 1.115 -1.597
H -0.200 -0.067 5.723
H -2.836 2.070 3.098
C -1.572 1.069 4.514
C -0.041 1.608 -2.124
H -1.974 1.603 5.364
C -0.513 -0.326 2.387
C -1.522 0.636 2.156
N 2.193 -0.841 -0.717
H -2.491 1.249 0.221
H 3.197 -0.661 -2.604
C -2.035 -0.803 -1.981
H 3.030 -1.182 -0.260
H 1.387 -0.284 -3.934
H 2.965 1.128 -0.283
H -1.879 -1.163 -2.998
H 0.631 -1.423 0.955
C -0.912 -0.262 0.175
H 0.754 -1.336 3.823
H -2.714 -1.483 -1.468
H 2.516 -2.234 -2.222
C -2.058 1.334 3.246
C 1.059 -0.786 -3.024
C 2.326 -1.163 -2.167
H -0.274 -1.702 -1.176
C 0.259 0.126 -2.121
C -0.019 -0.596 3.663

Rotational constants (GHz): 0.915, 0.282, 0.253

## C[C@H](c1cc2ccccc2[nH]1)[C@@]12CCNC[C@H]1C2, C16H20N2

38
C[C@H](c1cc2ccccc2[nH]1)[C@@]12CCNC[C@H]1C2
H -2.899 -1.126 1.032
H -2.003 -2.297 2.735
C 0.901 -0.140 -0.463
C -0.508 1.257 1.692
H 3.117 -0.243 2.136
H -0.128 1.798 0.826
C 1.300 -0.468 0.953
H -1.016 -0.964 -0.427
C 0.918 1.164 -3.870
C -0.363 -0.185 -2.314
H -0.653 -2.479 1.607
H 1.314 -1.560 1.049
H -1.180 -0.151 3.479
C 0.778 0.596 -2.597
N -1.934 -0.850 1.147
C -0.077 0.954 -4.809
H 2.755 1.130 1.099
C 2.732 0.042 1.161
H -1.972 0.036 -5.258
C -1.264 -1.752 2.144
H -2.599 0.898 2.197
C 1.568 0.609 -1.403
H 1.712 -1.100 3.357
C -1.370 -0.398 -3.256
C -1.212 0.183 -4.503
C 0.400 0.107 2.078
H 0.016 1.386 -5.795
N -0.249 -0.647 -1.026
H 3.398 -0.358 0.399
H 2.519 1.096 -1.273
C -0.474 -0.784 2.949
H -2.238 -1.000 -3.025
C -1.919 0.630 1.383
H 1.787 1.761 -4.115
H -0.626 1.972 2.507
C 0.887 -0.405 3.425
H -2.322 1.070 0.471
H 0.903 0.218 4.309

Rotational constants (GHz): 0.908, 0.288, 0.244